Calculated positions (Å), relaxed molecules. Atoms in no particular order

C1: at (-1.475, 0.677, -0.472)
C2: at (-1.815, 1.923, -0.975)
C3: at (0.834, 1.338, -0.368)
H4: at (-1.398, -3.702, 1.156)
H5: at (2.631, -3.001, 1.490)
H6: at (1.869, 1.134, -0.140)
C7: at (1.648, -2.645, 1.214)
N8: at (0.636, -3.500, 1.382)
H9: at (2.324, -0.712, 0.596)
C10: at (-0.148, 0.365, -0.161)
C11: at (-0.820, 2.872, -1.169)
C12: at (1.474, -1.366, 0.714)
N13: at (-0.844, -1.825, 0.542)
C14: at (-0.560, -3.029, 1.031)
Cl15: at (-1.235, 4.429, -1.794)
H16: at (-2.233, -0.074, -0.311)
H17: at (-2.840, 2.163, -1.215)
H18: at (1.267, 3.339, -1.029)
C19: at (0.178, -0.974, 0.379)
C20: at (0.506, 2.589, -0.870)

Bonds of each atom but hydrogen, with their lengths:
C1: C2 1.386, C10 1.398, H16 1.079
C2: C1 1.386, C11 1.389, H17 1.080
C3: H6 1.079, C10 1.398, C20 1.387
C7: H5 1.081, N8 1.335, C12 1.384
N8: C7 1.335, C14 1.332
C10: C1 1.398, C3 1.398, C19 1.480
C11: C2 1.389, Cl15 1.728, C20 1.388
C12: C7 1.384, H9 1.079, C19 1.395
N13: C14 1.330, C19 1.340
C14: H4 1.082, N8 1.332, N13 1.330
Cl15: C11 1.728
C19: C10 1.480, C12 1.395, N13 1.340
C20: C3 1.387, C11 1.388, H18 1.080

Aromatic bonds: C1:C2, C1:C10, C2:C11, C3:C10, C3:C20, C7:N8, C7:C12, N8:C14, C11:C20, C12:C19, N13:C14, N13:C19

SMILES: Clc1ccc(-c2ccncn2)cc1

Atoms in the order of the SMILES: Cl15, C11, C2, C1, C10, C19, C12, C7, N8, C14, N13, C3, C20

H1: at (-1.473, -2.435, -0.450)
C2: at (-0.633, -1.781, -0.201)
H3: at (0.665, -2.904, -1.138)
H4: at (1.938, -0.273, 0.446)
H5: at (-1.433, -0.111, -1.275)
H6: at (-0.970, 2.431, -0.958)
O7: at (0.429, -1.976, -1.134)
H8: at (1.821, 1.177, 1.450)
C9: at (-0.096, 2.223, -0.343)
H10: at (0.955, -0.310, 1.882)
C11: at (-1.034, -0.326, -0.280)
H12: at (-1.875, -0.151, 0.408)
C13: at (1.258, 0.334, 1.053)
H14: at (-0.298, -2.035, 0.810)
B15: at (0.051, 0.738, 0.137)
H16: at (-0.099, 2.902, 0.514)
H17: at (0.795, 2.498, -0.918)

Bonds of each atom but hydrogen, with their lengths:
C2: H1 1.093, O7 1.427, C11 1.511, H14 1.095
O7: C2 1.427, H3 0.958
C9: H6 1.089, B15 1.568, H16 1.093, H17 1.096
C11: C2 1.511, H5 1.093, H12 1.101, B15 1.576
C13: H4 1.095, H8 1.089, H10 1.093, B15 1.568
B15: C9 1.568, C11 1.576, C13 1.568

SMILES: CB(C)CCO

Atoms in the order of the SMILES: C13, B15, C9, C11, C2, O7